Distorted molecules, computed positions (Å), displacements from the relaxed shape (Å), forces (meV/Å, ±9) and work on the way back, half of force times distance (meV). Atoms in the order of the SMILES, hydrogens last

# Fc1ccc([C@H]2C=C(c3ccncc3)C2)cc1

29
positions, displacements, forces, work
F -5.756 1.000 -0.426 0.028 -0.029 -0.047 -1413 705 627 45
C -4.504 0.648 -0.584 0.014 0.015 0.014 -875 -3034 -3741 55
C -4.290 -0.310 -1.666 -0.030 -0.063 -0.036 2676 3315 4513 226
C -2.979 -0.682 -1.819 -0.035 -0.038 0.029 -248 -1746 -2399 -3
C -1.935 -0.254 -1.051 -0.030 -0.082 -0.002 1870 2883 2157 148
C -0.483 -0.687 -1.301 0.009 -0.063 -0.021 -656 1033 1118 47
C 0.626 0.341 -1.157 0.019 -0.068 -0.028 -73 76 595 12
C 1.256 -0.223 -0.098 0.033 0.016 0.023 -626 -1612 -645 31
C 2.496 -0.028 0.680 0.076 -0.021 0.007 -1200 2639 -788 76
C 2.813 -0.881 1.726 -0.002 0.041 0.080 -1957 -828 -2732 124
C 3.930 -0.736 2.399 -0.037 -0.064 0.015 3034 2577 1760 125
N 4.663 0.413 2.252 -0.072 0.007 0.032 774 -1072 258 27
C 4.364 1.296 1.293 0.016 0.014 0.008 -1081 -1685 719 18
C 3.252 1.171 0.484 0.033 0.045 -0.013 -739 -1483 -209 44
C 0.209 -1.386 -0.100 -0.007 -0.016 -0.010 -612 775 1841 13
C -2.178 0.765 -0.046 0.031 0.046 -0.029 -600 -2019 -615 47
C -3.534 1.131 0.177 -0.019 0.004 -0.041 2847 2152 2771 80
H -5.089 -0.654 -2.161 -0.017 -0.048 0.085 -2551 -1208 -1972 33
H -2.749 -1.357 -2.673 -0.024 -0.026 -0.019 -98 314 761 10
H -0.494 -1.210 -2.220 -0.060 -0.023 -0.007 401 -784 -913 0
H 0.779 1.264 -1.655 -0.024 -0.066 0.004 177 707 -585 27
H 2.268 -1.774 1.774 0.034 0.042 -0.055 -908 -1104 393 49
H 4.266 -1.450 3.144 -0.022 -0.076 0.001 55 243 -62 10
H 5.043 2.069 1.173 0.063 -0.083 0.010 1051 1524 -39 30
H 2.993 1.905 -0.289 0.029 0.032 -0.047 141 -446 355 13
H 0.560 -2.380 -0.303 -0.043 -0.019 0.030 235 -509 140 -2
H -0.477 -1.345 0.824 -0.082 0.083 0.014 1089 -375 -1268 69
H -1.377 1.089 0.654 0.034 -0.012 0.046 -688 -113 -834 30
H -3.737 1.858 1.019 0.024 0.041 0.007 -26 -927 -1206 24

Sum of the work: 1409 meV. Energy above the relaxed shape: 1409 meV

# O[C@@H](C(F)F)[C@H](O)Cc1ccncc1

25
positions, displacements, forces, work
O -2.605 -0.465 -1.381 0.026 -0.014 -0.013 -3700 -2818 -1465 19
C -1.283 -0.379 -1.271 -0.049 -0.059 -0.097 2854 3895 511 210
C -0.656 -0.415 -2.693 -0.104 -0.078 -0.164 5561 6571 11696 1505
F -0.953 -1.398 -3.209 0.022 0.046 -0.001 -2961 -11425 -6822 292
F 0.827 -0.463 -2.320 0.036 -0.004 0.062 -1996 76 -1346 78
C -0.989 1.032 -0.359 0.082 0.037 0.063 -7235 -3181 -4667 502
O -1.554 2.050 -1.214 -0.009 -0.018 0.003 490 946 355 10
C 0.354 1.200 -0.197 0.003 -0.140 -0.197 -1696 3006 14832 1674
C 0.940 0.353 0.993 0.034 0.003 0.008 68 303 -4730 17
C 1.895 -0.586 0.585 -0.019 -0.039 -0.060 316 297 2007 69
C 2.350 -1.446 1.609 -0.017 0.008 0.014 948 -1601 -897 21
N 1.866 -1.635 2.870 -0.026 -0.104 0.030 -1022 2667 -3062 171
C 0.892 -0.679 3.016 -0.035 -0.014 -0.147 622 -2372 8381 610
C 0.472 0.365 2.277 0.061 0.085 -0.009 207 -1114 -1018 36
H -2.824 -1.350 -1.854 -0.030 -0.111 0.038 275 2319 1332 108
H -0.826 -1.056 -0.634 0.004 0.091 -0.053 800 -2229 787 121
H -0.810 0.410 -3.191 -0.046 -0.129 -0.055 -313 4504 -2917 203
H -1.663 0.808 0.486 0.024 -0.087 0.008 774 510 87 13
H -2.506 1.995 -1.394 -0.051 0.134 0.057 620 -666 591 44
H 0.433 2.423 0.424 0.128 0.093 -0.030 -346 -2871 -1613 131
H 0.885 1.410 -0.882 -0.109 -0.001 -0.007 6902 1628 -9259 345
H 2.358 -0.564 -0.413 0.019 -0.019 -0.064 -450 -202 675 24
H 3.136 -2.131 1.298 -0.016 0.026 -0.045 65 -59 300 8
H 0.574 -0.757 4.337 0.022 -0.028 0.161 267 534 -4219 344
H -0.326 0.930 2.625 0.037 -0.028 0.003 -1048 1284 462 37

Sum of the work: 6591 meV. Energy above the relaxed shape: 6673 meV